## Enthalpies of isomers, calculated (isolated molecules, 298.15 K)

### C6H9NO3S (±2 kJ/mol)

{"isomer": "CSC[C@@](O)(C#N)CC(=O)O", "relative_enthalpy_kj_per_mol": 0.0}
{"isomer": "CSC[C@@](O)(C#N)OC(C)=O", "relative_enthalpy_kj_per_mol": 21.9}
{"isomer": "CC(=O)NCC#CS(C)(=O)=O", "relative_enthalpy_kj_per_mol": 208.8}

### C5H9NO2 (±0.8 kJ/mol)

{"isomer": "CC/C=N\\OC(C)=O", "relative_enthalpy_kj_per_mol": 2.9}
{"isomer": "CC/C=N/OC(C)=O", "relative_enthalpy_kj_per_mol": 0.0}

### C7H9NO5 (±1 kJ/mol)

{"isomer": "COC(=O)/C=N/OC(=O)CC(C)=O", "relative_enthalpy_kj_per_mol": 0.0}
{"isomer": "COC(=O)/C=N\\OC(=O)CC(C)=O", "relative_enthalpy_kj_per_mol": 15.2}

### C12H22O (±1 kJ/mol)

{"isomer": "CC[C@@H]1OCC[C@@H]2CCCCC[C@H]21", "relative_enthalpy_kj_per_mol": 0.0}
{"isomer": "CC[C@@H]1OCC[C@@H]2CCCCC[C@@H]21", "relative_enthalpy_kj_per_mol": 3.3}
{"isomer": "CC[C@@H]1OCC[C@H]2CCCCC[C@@H]21", "relative_enthalpy_kj_per_mol": 7.8}
{"isomer": "CC[C@@H]1OCC[C@H]2CCCCC[C@H]21", "relative_enthalpy_kj_per_mol": 11.1}

### C10H13NO2 (±1 kJ/mol)

{"isomer": "COc1ccc(/C=C/OCN)cc1", "relative_enthalpy_kj_per_mol": 1.8}
{"isomer": "COc1ccc(/C=C\\OCN)cc1", "relative_enthalpy_kj_per_mol": 0.0}

### C13H19N (±1 kJ/mol)

{"isomer": "CN(C)[C@@H]1CCC[C@H]1c1ccccc1", "relative_enthalpy_kj_per_mol": 0.0}
{"isomer": "CN(C)[C@@H]1CCC[C@@H]1c1ccccc1", "relative_enthalpy_kj_per_mol": 5.9}